Computed bonds broken and formed (gas phase, 298.15 K, bond dissociation enthalpies in kcal/mol, from a machine-learned potential, ±0.6 kcal/mol):

C=C(C)CC(C)OC(=O)CC(F)F + chlorine, ClCl -> C=C(C)CC(C)OC(=O)C(Cl)C(F)F + hydrogen chloride, Cl: ΔH -22.2 kcal/mol
  broken: C-H in C=C(C)CC(C)OC(=O)CC(F)F 99.0, Cl-Cl in chlorine, ClCl 57.8
  formed: C-Cl in C=C(C)CC(C)OC(=O)C(Cl)C(F)F 76.0, H-Cl in hydrogen chloride, Cl 103.0

CC#CCC(C)OC(=O)C[SiH3] + hydrogen sulfide, S -> CC(CS)OC(=O)C[SiH3] + propyne, C#CC: ΔH 7.4 kcal/mol
  broken: C-C in CC#CCC(C)OC(=O)C[SiH3] 125.8, S-H in hydrogen sulfide, S 90.9
  formed: C-S in CC(CS)OC(=O)C[SiH3] 75.9, C-H in propyne, C#CC 133.4